Isomers of C6H14O (calculated, gas phase, 298.15 K, from a machine-learned potential, ±0.014 eV)

| isomer | relative enthalpy (eV) |
| --- | --- |
| CCCCCOC | 0.685 |
| CCC[C@H](C)OC | 0.558 |
| CCC[C@H](C)CO | 0.248 |
| CC(C)CCCO | 0.245 |
| CC(C)(C)CCO | 0.176 |
| CCC[C@H](O)CC | 0.121 |
| CC[C@H](O)C(C)C | 0.085 |
| C[C@H](O)C(C)(C)C | 0.000 |